Isomers of C11H10N2O4, computed (gas phase, 298.15 K, ±0.012 eV)

isomer,relative enthalpy (eV)
CC(=O)O[C@@H]1C(=O)NC(=O)[C@H]1c1ccncc1,0.000
CC(=O)O[C@@H]1C(=O)NC(=O)[C@@H]1c1ccncc1,0.010